## Deprotonation enthalpies of C=CCNC(=O)C[N+](=O)[O-] (calculated, isolated molecules, 298.15 K, machine-learned potential, ±2 kJ/mol)

ion formed: atom, deprotonation enthalpy (kJ/mol)
- C=CCNC(=O)[CH-][N+](=O)[O-]: C, 1384.2
- C=CC[N-]C(=O)C[N+](=O)[O-]: N, 1437.9